**Computed conformers (gas phase, atoms numbered as in the SMILES, hydrogens last, ±0.1 kcal/mol)**

O=C(O)CCC(=O)/C=C/S

| conformer | shape | energy above the lowest (kcal/mol) |
| --- | --- | --- |
| 1 | O1-C2-O3-H11 1°; O1-C2-C4-C5 -16°; C2-C4-C5-C6 -70°; C4-C5-C6-O7 -7°; C5-C6-C8-C9 179° | 0.00 |
| 2 | O1-C2-O3-H11 1°; O1-C2-C4-C5 -16°; C2-C4-C5-C6 -69°; C4-C5-C6-O7 -8°; C5-C6-C8-C9 -1° | 0.14 |
| 3 | O1-C2-O3-H11 0°; O1-C2-C4-C5 0°; C2-C4-C5-C6 180°; C4-C5-C6-O7 0°; C5-C6-C8-C9 180° | 0.44 |
| 4 | O1-C2-O3-H11 1°; O1-C2-C4-C5 -16°; C2-C4-C5-C6 -68°; C4-C5-C6-O7 -9°; C5-C6-C8-C9 -2° | 0.65 |
| 5 | O1-C2-O3-H11 0°; O1-C2-C4-C5 0°; C2-C4-C5-C6 -180°; C4-C5-C6-O7 0°; C5-C6-C8-C9 0° | 1.02 |

O=C(O)CCC(=O)/C=C\c1ccc(Cl)cc1

| conformer | shape | energy above the lowest (kcal/mol) |
| --- | --- | --- |
| 1 | O1-C2-O3-H17 1°; O1-C2-C4-C5 -17°; C2-C4-C5-C6 -67°; C4-C5-C6-O7 -7°; C5-C6-C8-C9 -50° | 0.00 |
| 2 | O1-C2-O3-H17 1°; O1-C2-C4-C5 -8°; C2-C4-C5-C6 -65°; C4-C5-C6-O7 -14°; C5-C6-C8-C9 -147° | 0.50 |
| 3 | O1-C2-O3-H17 -1°; O1-C2-C4-C5 17°; C2-C4-C5-C6 67°; C4-C5-C6-O7 6°; C5-C6-C8-C9 165° | 0.99 |
| 4 | O1-C2-O3-H17 -1°; O1-C2-C4-C5 -1°; C2-C4-C5-C6 65°; C4-C5-C6-O7 36°; C5-C6-C8-C9 -34° | 1.48 |

O=C/C=C/C(=O)CC(=O)O

| conformer | shape | energy above the lowest (kcal/mol) |
| --- | --- | --- |
| 1 | O1-C2-C3-C4 -179°; C3-C4-C5-O6 4°; C4-C5-C7-C8 -61°; C5-C7-C8-O9 13°; C7-C8-O10-H16 -179° | 0.00 |
| 2 | O1-C2-C3-C4 180°; C3-C4-C5-O6 178°; C4-C5-C7-C8 -175°; C5-C7-C8-O9 174°; C7-C8-O10-H16 3°; hydrogen bond O10-H···O6 1.74 Å | 0.31 |
| 3 | O1-C2-C3-C4 -180°; C3-C4-C5-O6 1°; C4-C5-C7-C8 -180°; C5-C7-C8-O9 -180°; C7-C8-O10-H16 0°; hydrogen bond O10-H···O6 1.74 Å | 0.69 |
| 4 | O1-C2-C3-C4 180°; C3-C4-C5-O6 -178°; C4-C5-C7-C8 -92°; C5-C7-C8-O9 -138°; C7-C8-O10-H16 179° | 0.82 |
| 5 | O1-C2-C3-C4 180°; C3-C4-C5-O6 4°; C4-C5-C7-C8 -79°; C5-C7-C8-O9 -125°; C7-C8-O10-H16 -180° | 0.95 |